# Proton affinities of O=CCCCC(F)F (calculated, gas phase, 298.15 K, ±0.02 eV)

ion formed,atom,proton affinity (eV)
[OH+]=CCCCC(F)F,O,8.432